**Electron affinities of radicals, computed (isolated molecules, 298.15 K, ±2 kJ/mol)**

| radical | anion | electron affinity (kJ/mol) |
| --- | --- | --- |
| [CH2]C(=O)Nc1cnc(CN)nc1 | [CH2-]C(=O)Nc1cnc(CN)nc1 | 222 |
| CC(=O)[N]c1cnc(CN)nc1 | CC(=O)[N-]c1cnc(CN)nc1 | 308 |
| [CH2]C(=O)Nc1cnc(Cc2ccccc2)nc1 | [CH2-]C(=O)Nc1cnc(Cc2ccccc2)nc1 | 219 |
| CC(=O)[N]c1cnc(Cc2ccccc2)nc1 | CC(=O)[N-]c1cnc(Cc2ccccc2)nc1 | 304 |
| [CH2]C(=O)Nc1cnc(Cl)nc1 | [CH2-]C(=O)Nc1cnc(Cl)nc1 | 236 |
| CC(=O)[N]c1cnc(Cl)nc1 | CC(=O)[N-]c1cnc(Cl)nc1 | 328 |